Calculated reaction enthalpies from bond strengths (gas phase, 298.15 K, bond dissociation enthalpies in kJ/mol, ±2 kJ/mol)

NCc1cc(N)cs1 + hydrogen sulfide (S) -> NS + 2-aminomethylthiophene (NCc1cccs1)
Broken: N-C in NCc1cc(N)cs1 435, S-H in hydrogen sulfide (S) 380
Formed: N-S in NS 279, C-H in 2-aminomethylthiophene (NCc1cccs1) 482
ΔH = 815 - 761 = 54 kJ/mol

Cc1ccc(Cc2ccccc2)o1 + hydrogen peroxide (OO) -> water (O) + Cc1oc(Cc2ccccc2)cc1O
Broken: H-C in Cc1ccc(Cc2ccccc2)o1 500, O-O in hydrogen peroxide (OO) 210
Formed: H-O in water (O) 496, C-O in Cc1oc(Cc2ccccc2)cc1O 472
ΔH = 710 - 968 = -258 kJ/mol

CC(C=O)CCC(C)(C)C + ammonia (N) -> CC(C)(C)N + CCC(C)C=O
Broken: C-C in CC(C=O)CCC(C)(C)C 360, N-H in ammonia (N) 449
Formed: C-N in CC(C)(C)N 359, C-H in CCC(C)C=O 425
ΔH = 809 - 784 = 25 kJ/mol